## Calculated enthalpies of homolysis (isolated molecules, 298.15 K, ±0.02 eV)

### CC(=O)ON1CCC(Cc2ccccc2)CC1=O

| bond | radicals formed | enthalpy of homolysis (eV) |
| --- | --- | --- |
| N-O | CC([O])=O + O=C1CC(Cc2ccccc2)CC[N]1 | 2.648 |
| C-O | C[C]=O + [O]N1CCC(Cc2ccccc2)CC1=O | 3.161 |
| C-C | CC(=O)ON1CC[CH]CC1=O + [CH2]c1ccccc1 | 3.402 |
| C-H | CC(=O)ON1CCC([CH]c2ccccc2)CC1=O + [H] | 3.930 |
| C-H | CC(=O)ON1[CH]CC(Cc2ccccc2)CC1=O + [H] | 4.036 |
| C-H | CC(=O)ON1CCC(Cc2ccccc2)[CH]C1=O + [H] | 4.134 |
| C-C | [CH3] + O=[C]ON1CCC(Cc2ccccc2)CC1=O | 4.158 |
| C-H | CC(=O)ON1CC[C](Cc2ccccc2)CC1=O + [H] | 4.291 |
| C-H | [CH2]C(=O)ON1CCC(Cc2ccccc2)CC1=O + [H] | 4.297 |
| C-H | CC(=O)ON1C[CH]C(Cc2ccccc2)CC1=O + [H] | 4.354 |
| C-C | [CH2]C1CCN(OC(C)=O)C(=O)C1 + [c]1ccccc1 | 4.529 |
| C-H | CC(=O)ON1CCC(Cc2[c]cccc2)CC1=O + [H] | 4.861 |
| C-H | CC(=O)ON1CCC(Cc2c[c]ccc2)CC1=O + [H] | 4.877 |
| C-H | CC(=O)ON1CCC(Cc2cc[c]cc2)CC1=O + [H] | 4.892 |

### CC(=O)ON1CCC(F)CC1=O

| bond | radicals formed | enthalpy of homolysis (eV) |
| --- | --- | --- |
| N-O | CC([O])=O + O=C1CC(F)CC[N]1 | 2.603 |
| C-O | C[C]=O + [O]N1CCC(F)CC1=O | 3.129 |
| C-H | CC(=O)ON1[CH]CC(F)CC1=O + [H] | 4.070 |
| C-C | [CH3] + O=[C]ON1CCC(F)CC1=O | 4.135 |
| C-H | CC(=O)ON1CCC(F)[CH]C1=O + [H] | 4.171 |
| C-H | [CH2]C(=O)ON1CCC(F)CC1=O + [H] | 4.286 |
| C-H | CC(=O)ON1CC[C](F)CC1=O + [H] | 4.331 |
| C-H | CC(=O)ON1C[CH]C(F)CC1=O + [H] | 4.386 |
| C-F | CC(=O)ON1CC[CH]CC1=O + [F] | 4.934 |

### CC(=O)ON1CCC(O)CC1=O

| bond | radicals formed | enthalpy of homolysis (eV) |
| --- | --- | --- |
| N-O | CC([O])=O + O=C1CC(O)CC[N]1 | 2.599 |
| C-O | C[C]=O + [O]N1CCC(O)CC1=O | 3.131 |
| C-H | CC(=O)ON1[CH]CC(O)CC1=O + [H] | 4.073 |
| C-H | CC(=O)ON1CC[C](O)CC1=O + [H] | 4.117 |
| C-C | [CH3] + O=[C]ON1CCC(O)CC1=O | 4.131 |
| C-O | CC(=O)ON1CC[CH]CC1=O + [OH] | 4.148 |
| C-H | CC(=O)ON1CCC(O)[CH]C1=O + [H] | 4.180 |
| C-H | [CH2]C(=O)ON1CCC(O)CC1=O + [H] | 4.325 |
| C-H | CC(=O)ON1C[CH]C(O)CC1=O + [H] | 4.420 |
| O-H | CC(=O)ON1CCC([O])CC1=O + [H] | 4.649 |